# Electron affinities of radicals (computed, gas phase, 298.15 K, ±0.03 eV)

| radical | anion | electron affinity (eV) |
| --- | --- | --- |
| [N-]=[N+]=CC1CC([NH])CO1 | [N-]=[N+]=CC1CC([NH-])CO1 | 1.394 |
| [CH2]S(=O)(=O)c1ccc(Cc2ccccc2)[nH]1 | [CH2-]S(=O)(=O)c1ccc(Cc2ccccc2)[nH]1 | 2.315 |
| [CH2]C(=O)Nc1cccc(S(C)(=O)=O)n1 | [CH2-]C(=O)Nc1cccc(S(C)(=O)=O)n1 | 2.457 |
| [CH2]S(=O)(=O)c1cccc(NC(C)=O)n1 | [CH2-]S(=O)(=O)c1cccc(NC(C)=O)n1 | 2.516 |
| CS(=O)(=O)C1=CC=C(Cc2ccccc2)[N]1 | CS(=O)(=O)c1ccc(Cc2ccccc2)[n-]1 | 3.186 |
| CC(=O)[N]c1cccc(S(C)(=O)=O)n1 | CC(=O)[N-]c1cccc(S(C)(=O)=O)n1 | 3.486 |